## Enthalpies of isomers, calculated (isolated molecules, 298.15 K)

### C7H9BrFNOS (±0.2 kcal/mol)

isomer: relative enthalpy (kcal/mol)
- N#C[C@@H]1S[C@H](Br)C[C@]1(F)CCO: 0.0
- N#C[C@@H]1S[C@@H](Br)C[C@]1(F)CCO: 0.6
- N#C[C@@H]1S[C@@H](Br)C[C@@]1(F)CCO: 1.0
- N#C[C@@H]1S[C@H](Br)C[C@@]1(F)CCO: 2.0

### C11H13ClO2 (±0.6 kcal/mol)

- O=C(O)C[C@@H](Cl)CCc1ccccc1: 0.0
- CCC[C@@H](C(=O)O)c1ccc(Cl)cc1: 1.9
- CC(C)OC(=O)Cc1ccc(Cl)cc1: 6.6
- Cc1ccc(CC(=O)OCCCl)cc1: 10.2
- COC(=O)CC[C@@H](Cl)c1ccccc1: 10.4
- CCCC(=O)[C@@H](O)c1ccc(Cl)cc1: 18.6
- O=CC[C@@H](CCl)COc1ccccc1: 32.5
- C=C[C@@H](OC/C=C/CCl)c1ccco1: 75.8

### C9H19NO2S (±0.6 kcal/mol)

- CC(C)(C)[C@@H]1CCN(S(C)(=O)=O)C1: 0.0
- CO[C@@H](O)C[C@@H]1NCS[C@H]1C(C)C: 3.6
- CN(C[S@@](C)=O)C(=O)CC(C)(C)C: 5.8
- CC(C)(C)N1CC[C@@H](S(C)(=O)=O)C1: 6.7